## Conformers (computed, isolated molecules, atoms numbered as in the SMILES, hydrogens last, machine-learned potential, ±0.4 kJ/mol)

### Nc1ccc([C@@H]2CCC=C[C@H]2[SiH3])cc1

conformer: shape | ΔE (kJ/mol)
- 1: H15-N1-C2-C3 157°; C4-C5-C6-C7 64° | 0.00
- 2: H15-N1-C2-C3 156°; C4-C5-C6-C7 -80° | 1.97
- 3: H15-N1-C2-C3 155°; C4-C5-C6-C7 93° | 2.00

### Nc1ccc([C@@H]2CCC=C[C@@H]2c2cccs2)cc1

- 1: H19-N1-C2-C3 28°; C4-C5-C6-C7 -148°; C10-C11-C12-C13 144° | 0.00
- 2: H19-N1-C2-C3 155°; C4-C5-C6-C7 36°; C10-C11-C12-C13 146° | 0.09
- 3: H19-N1-C2-C3 -156°; C4-C5-C6-C7 -154°; C10-C11-C12-C13 -38° | 0.10
- 4: H19-N1-C2-C3 -155°; C4-C5-C6-C7 -104°; C10-C11-C12-C13 -21° | 9.93
- 5: H19-N1-C2-C3 -27°; C4-C5-C6-C7 -105°; C10-C11-C12-C13 147° | 12.76

### Nc1ccc([C@@H]2CCC=C[C@H]2c2cccs2)cc1

- 1: H19-N1-C2-C3 -156°; C4-C5-C6-C7 50°; C10-C11-C12-C13 -137° | 0.00
- 2: H19-N1-C2-C3 156°; C4-C5-C6-C7 55°; C10-C11-C12-C13 42° | 1.40
- 3: H19-N1-C2-C3 -28°; C4-C5-C6-C7 50°; C10-C11-C12-C13 45° | 1.83
- 4: H19-N1-C2-C3 -27°; C4-C5-C6-C7 -82°; C10-C11-C12-C13 30° | 5.82
- 5: H19-N1-C2-C3 28°; C4-C5-C6-C7 97°; C10-C11-C12-C13 -143° | 6.92

### O=C(O)[C@@H]1C=CCC[C@@H]1Br

- 1: O1-C2-O3-H11 3°; O1-C2-C4-C5 -2° | 0.00
- 2: O1-C2-O3-H11 0°; O1-C2-C4-C5 71° | 3.36
- 3: O1-C2-O3-H11 -1°; O1-C2-C4-C5 -179° | 3.92
- 4: O1-C2-O3-H11 -2°; O1-C2-C4-C5 -105° | 6.43
- 5: O1-C2-O3-H11 -172°; O1-C2-C4-C5 -154° | 17.97

### O=C(O)[C@@H]1C=CCC[C@H]1Br

- 1: O1-C2-O3-H11 0°; O1-C2-C4-C5 97° | 0.00
- 2: O1-C2-O3-H11 -1°; O1-C2-C4-C5 -92° | 3.33
- 3: O1-C2-O3-H11 1°; O1-C2-C4-C5 19° | 6.27
- 4: O1-C2-O3-H11 0°; O1-C2-C4-C5 -39° | 7.26
- 5: O1-C2-O3-H11 -179°; O1-C2-C4-C5 -168° | 15.24

### O=C(O)[C@@H]1C=CCC[C@H]1C(F)F

- 1: O1-C2-O3-H13 -1°; O1-C2-C4-C5 118°; C8-C9-C10-F11 59° | 0.00
- 2: O1-C2-O3-H13 -1°; O1-C2-C4-C5 120°; C8-C9-C10-F11 -173° | 2.11
- 3: O1-C2-O3-H13 0°; O1-C2-C4-C5 91°; C8-C9-C10-F11 175° | 4.35
- 4: O1-C2-O3-H13 0°; O1-C2-C4-C5 89°; C8-C9-C10-F11 176° | 5.95
- 5: O1-C2-O3-H13 -1°; O1-C2-C4-C5 117°; C8-C9-C10-F11 -170° | 6.82